Computed isomers (isolated molecules, 298.15 K, ±1.2 kJ/mol)

C11H11NO4

isomer: enthalpy above the lowest of these (kJ/mol)
C/C(=C\c1ccc([N+](=O)[O-])cc1)CC(=O)O: 2
C/C(=C/c1ccc([N+](=O)[O-])cc1)CC(=O)O: 0

C18H29N3

CC(C)[C@@H]1CCCCC[C@H](Cc2cnnc3c2CCN3)C1: 1
CC(C)[C@@H]1CCCCC[C@@H](Cc2cnnc3c2CCN3)C1: 0